# Reaction enthalpies from bond strengths (calculated, gas phase, 298.15 K, bond dissociation enthalpies in kJ/mol, ±2 kJ/mol)

CS(=O)(=O)c1cc(CN)ccn1 + ClCl → CS(=O)(=O)c1cc(C(N)Cl)ccn1 + Cl
Broken: C-H in CS(=O)(=O)c1cc(CN)ccn1 326.4, Cl-Cl in ClCl 242.0
Formed: C-Cl in CS(=O)(=O)c1cc(C(N)Cl)ccn1 273.6, H-Cl in Cl 431.1
ΔH = 568.4 - 704.7 = -136.3 kJ/mol